# Computed conformers (gas phase, atoms numbered as in the SMILES, hydrogens last, machine-learned potential, ±0.1 kcal/mol)

## CS(=O)(=O)C(=O)c1ncon1

conformer: shape | relative energy (kcal/mol)
- 1: C1-S2-C5-O6 -1°; S2-C5-C7-N8 180° | 0.00
- 2: C1-S2-C5-O6 -1°; S2-C5-C7-N8 0° | 0.41
- 3: C1-S2-C5-O6 123°; S2-C5-C7-N8 -162° | 2.27
- 4: C1-S2-C5-O6 -115°; S2-C5-C7-N8 -33° | 2.57

## O=CN1CC[C@H](Br)C1

- 1: O1-C2-N3-C4 -180° | 0.00
- 2: O1-C2-N3-C4 7° | 0.59